# Calculated enthalpies of homolysis (isolated molecules, 298.15 K, ±3 kJ/mol)

## c1cc2c(c(SC3CCCN3)c1)CCCC2

| bond | radicals formed | enthalpy of homolysis (kJ/mol) |
| --- | --- | --- |
| C-S | [S]c1cccc2c1CCCC2 + [CH]1CCCN1 | 258.8 |
| C-H | [CH]1CCCc2cccc(SC3CCCN3)c21 + hydrogen atom ([H]) | 355.6 |
| C-H | [CH]1CCCc2c1cccc2SC1CCCN1 + hydrogen atom ([H]) | 365.0 |
| C-H | c1cc2c(c(S[C]3CCCN3)c1)CCCC2 + hydrogen atom ([H]) | 366.5 |
| C-S | [c]1cccc2c1CCCC2 + [S]C1CCCN1 | 367.4 |
| C-H | [CH]1CCC(Sc2cccc3c2CCCC3)N1 + hydrogen atom ([H]) | 387.2 |
| N-H | c1cc2c(c(SC3CCC[N]3)c1)CCCC2 + hydrogen atom ([H]) | 393.9 |
| C-H | [CH]1CCNC1Sc1cccc2c1CCCC2 + hydrogen atom ([H]) | 404.4 |
| C-H | [CH]1CNC(Sc2cccc3c2CCCC3)C1 + hydrogen atom ([H]) | 407.9 |
| C-H | [CH]1CCc2c(cccc2SC2CCCN2)C1 + hydrogen atom ([H]) | 411.0 |
| C-H | [CH]1CCc2cccc(SC3CCCN3)c2C1 + hydrogen atom ([H]) | 411.9 |
| C-H | [c]1ccc2c(c1SC1CCCN1)CCCC2 + hydrogen atom ([H]) | 466.3 |
| C-H | [c]1ccc(SC2CCCN2)c2c1CCCC2 + hydrogen atom ([H]) | 469.9 |
| C-H | [c]1cc2c(c(SC3CCCN3)c1)CCCC2 + hydrogen atom ([H]) | 471.1 |

## c1cc2c(cc1NCC1CCCC3CSCC13)CCCC2

| bond | radicals formed | enthalpy of homolysis (kJ/mol) |
| --- | --- | --- |
| C-N | [NH]c1ccc2c(c1)CCCC2 + [CH2]C1CCCC2CSCC12 | 300.1 |
| C-C | [CH2]Nc1ccc2c(c1)CCCC2 + [CH]1CCCC2CSCC12 | 335.0 |
| C-H | [CH]1CCCc2cc(NCC3CCCC4CSCC34)ccc21 + hydrogen atom ([H]) | 355.3 |
| N-H | c1cc2c(cc1[N]CC1CCCC3CSCC13)CCCC2 + hydrogen atom ([H]) | 357.9 |
| C-H | [CH]1CCCc2ccc(NCC3CCCC4CSCC34)cc21 + hydrogen atom ([H]) | 360.6 |
| C-H | [CH](Nc1ccc2c(c1)CCCC2)C1CCCC2CSCC12 + hydrogen atom ([H]) | 378.2 |
| C-H | [CH]1SCC2CCCC(CNc3ccc4c(c3)CCCC4)C12 + hydrogen atom ([H]) | 383.8 |
| C-H | [CH]1SCC2C1CCCC2CNc1ccc2c(c1)CCCC2 + hydrogen atom ([H]) | 384.7 |
| C-H | c1cc2c(cc1NCC1CCCC3CSC[C]13)CCCC2 + hydrogen atom ([H]) | 402.6 |
| C-H | c1cc2c(cc1NCC1CCC[C]3CSCC31)CCCC2 + hydrogen atom ([H]) | 405.5 |
| C-H | c1cc2c(cc1NC[C]1CCCC3CSCC13)CCCC2 + hydrogen atom ([H]) | 408.0 |
| C-H | [CH]1CCc2ccc(NCC3CCCC4CSCC34)cc2C1 + hydrogen atom ([H]) | 412.3 |
| C-H | [CH]1CCc2cc(NCC3CCCC4CSCC34)ccc2C1 + hydrogen atom ([H]) | 413.0 |
| C-H | [CH]1CC(CNc2ccc3c(c2)CCCC3)C2CSCC2C1 + hydrogen atom ([H]) | 414.1 |
| C-H | [CH]1CCC2CSCC2C1CNc1ccc2c(c1)CCCC2 + hydrogen atom ([H]) | 414.8 |
| C-H | [CH]1CCC(CNc2ccc3c(c2)CCCC3)C2CSCC12 + hydrogen atom ([H]) | 417.3 |
| C-N | [c]1ccc2c(c1)CCCC2 + [NH]CC1CCCC2CSCC12 | 421.5 |
| C-H | [c]1cc(NCC2CCCC3CSCC23)cc2c1CCCC2 + hydrogen atom ([H]) | 468.6 |
| C-H | [c]1c(NCC2CCCC3CSCC23)ccc2c1CCCC2 + hydrogen atom ([H]) | 469.1 |
| C-H | [c]1cc2c(cc1NCC1CCCC3CSCC13)CCCC2 + hydrogen atom ([H]) | 473.1 |

## c1cc2c(cc1NCc1nncc3cocc13)CCCCS2

| bond | radicals formed | enthalpy of homolysis (kJ/mol) |
| --- | --- | --- |
| C-N | [NH]c1ccc2c(c1)CCCCS2 + [CH2]c1nncc2cocc12 | 258.5 |
| C-H | [CH](Nc1ccc2c(c1)CCCCS2)c1nncc2cocc12 + hydrogen atom ([H]) | 309.8 |
| N-H | c1cc2c(cc1[N]Cc1nncc3cocc13)CCCCS2 + hydrogen atom ([H]) | 366.4 |
| C-H | [CH]1CCCSc2ccc(NCc3nncc4cocc34)cc21 + hydrogen atom ([H]) | 377.4 |
| C-C | [CH2]Nc1ccc2c(c1)CCCCS2 + [c]1nncc2cocc12 | 383.1 |
| C-H | [CH]1CCCc2cc(NCc3nncc4cocc34)ccc2S1 + hydrogen atom ([H]) | 392.3 |
| C-H | [CH]1CCc2cc(NCc3nncc4cocc34)ccc2SC1 + hydrogen atom ([H]) | 407.3 |
| C-H | [CH]1CCSc2ccc(NCc3nncc4cocc34)cc2C1 + hydrogen atom ([H]) | 410.1 |
| C-N | [c]1ccc2c(c1)CCCCS2 + [NH]Cc1nncc2cocc12 | 425.8 |
| C-H | [c]1nnc(CNc2ccc3c(c2)CCCCS3)c2cocc12 + hydrogen atom ([H]) | 444.4 |
| C-H | [c]1c(NCc2nncc3cocc23)ccc2c1CCCCS2 + hydrogen atom ([H]) | 468.9 |
| C-H | [c]1cc(NCc2nncc3cocc23)cc2c1SCCCC2 + hydrogen atom ([H]) | 473.1 |
| C-H | [c]1cc2c(cc1NCc1nncc3cocc13)CCCCS2 + hydrogen atom ([H]) | 473.2 |
| C-H | [c]1occ2cnnc(CNc3ccc4c(c3)CCCCS4)c12 + hydrogen atom ([H]) | 503.0 |
| C-H | [c]1occ2c(CNc3ccc4c(c3)CCCCS4)nncc12 + hydrogen atom ([H]) | 504.5 |

## c1cc2c(cc1OC1CCCCCS1)NCC2

| bond | radicals formed | enthalpy of homolysis (kJ/mol) |
| --- | --- | --- |
| C-O | [O]c1ccc2c(c1)NCC2 + [CH]1CCCCCS1 | 237.0 |
| N-H | c1cc2c(cc1OC1CCCCCS1)[N]CC2 + hydrogen atom ([H]) | 348.5 |
| C-H | [CH]1CNc2cc(OC3CCCCCS3)ccc21 + hydrogen atom ([H]) | 355.5 |
| C-H | [CH]1Cc2ccc(OC3CCCCCS3)cc2N1 + hydrogen atom ([H]) | 379.4 |
| C-H | c1cc2c(cc1O[C]1CCCCCS1)NCC2 + hydrogen atom ([H]) | 381.5 |
| C-H | [CH]1CCCCC(Oc2ccc3c(c2)NCC3)S1 + hydrogen atom ([H]) | 390.9 |
| C-H | [CH]1CCCC(Oc2ccc3c(c2)NCC3)SC1 + hydrogen atom ([H]) | 400.1 |
| C-H | [CH]1CCCCSC1Oc1ccc2c(c1)NCC2 + hydrogen atom ([H]) | 401.9 |
| C-H | [CH]1CCCSC(Oc2ccc3c(c2)NCC3)C1 + hydrogen atom ([H]) | 407.0 |
| C-O | [c]1ccc2c(c1)NCC2 + [O]C1CCCCCS1 | 408.5 |
| C-H | [CH]1CCSC(Oc2ccc3c(c2)NCC3)CC1 + hydrogen atom ([H]) | 411.2 |
| C-H | [c]1c(OC2CCCCCS2)ccc2c1NCC2 + hydrogen atom ([H]) | 470.4 |
| C-H | [c]1cc(OC2CCCCCS2)cc2c1CCN2 + hydrogen atom ([H]) | 470.4 |
| C-H | [c]1cc2c(cc1OC1CCCCCS1)NCC2 + hydrogen atom ([H]) | 470.7 |

## c1cc2c(cn1)C1NCCC(Sc3cc[nH]n3)C1CCC2

| bond | radicals formed | enthalpy of homolysis (kJ/mol) |
| --- | --- | --- |
| C-S | [CH]1CCNC2c3cnccc3CCCC12 + [S]c1cc[nH]n1 | 279.9 |
| C-H | c1cc2c(cn1)[C]1NCCC(Sc3cc[nH]n3)C1CCC2 + hydrogen atom ([H]) | 357.3 |
| C-H | [CH]1CCC2C(Sc3cc[nH]n3)CCNC2c2cnccc21 + hydrogen atom ([H]) | 376.7 |
| C-H | [CH]1CC(Sc2cc[nH]n2)C2CCCc3ccncc3C2N1 + hydrogen atom ([H]) | 385.3 |
| C-S | [S]C1CCNC2c3cnccc3CCCC12 + [c]1cc[nH]n1 | 393.8 |
| C-H | c1cc2c(cn1)C1NCC[C](Sc3cc[nH]n3)C1CCC2 + hydrogen atom ([H]) | 395.4 |
| N-H | c1cc2c(cn1)C1[N]CCC(Sc3cc[nH]n3)C1CCC2 + hydrogen atom ([H]) | 395.7 |
| C-H | [CH]1CNC2c3cnccc3CCCC2C1Sc1cc[nH]n1 + hydrogen atom ([H]) | 405.5 |
| C-H | [CH]1Cc2ccncc2C2NCCC(Sc3cc[nH]n3)C2C1 + hydrogen atom ([H]) | 406.1 |
| C-H | [CH]1CCc2ccncc2C2NCCC(Sc3cc[nH]n3)C12 + hydrogen atom ([H]) | 410.7 |
| C-H | c1cc2c(cn1)C1NCCC(Sc3cc[nH]n3)[C]1CCC2 + hydrogen atom ([H]) | 414.4 |
| N-H | C1=CC(SC2CCNC3c4cnccc4CCCC23)=N[N]1 + hydrogen atom ([H]) | 420.9 |
| C-H | [c]1nccc2c1C1NCCC(Sc3cc[nH]n3)C1CCC2 + hydrogen atom ([H]) | 444.3 |
| C-H | [c]1cc2c(cn1)C1NCCC(Sc3cc[nH]n3)C1CCC2 + hydrogen atom ([H]) | 458.2 |
| C-H | [c]1cncc2c1CCCC1C(Sc3cc[nH]n3)CCNC21 + hydrogen atom ([H]) | 482.8 |
| C-H | [c]1cc(SC2CCNC3c4cnccc4CCCC23)n[nH]1 + hydrogen atom ([H]) | 506.4 |
| C-H | [c]1c[nH]nc1SC1CCNC2c3cnccc3CCCC12 + hydrogen atom ([H]) | 517.1 |

## c1cc2c(cn1)CC2

| bond | radicals formed | enthalpy of homolysis (kJ/mol) |
| --- | --- | --- |
| C-H | [CH]1Cc2ccncc21 + hydrogen atom ([H]) | 391.0 |
| C-H | [CH]1Cc2cnccc21 + hydrogen atom ([H]) | 391.8 |
| C-H | [c]1cc2c(cn1)CC2 + hydrogen atom ([H]) | 444.6 |
| C-H | [c]1nccc2c1CC2 + hydrogen atom ([H]) | 446.9 |
| C-H | [c]1cncc2c1CC2 + hydrogen atom ([H]) | 471.7 |

## c1cc2c(cn1)CCC2

| bond | radicals formed | enthalpy of homolysis (kJ/mol) |
| --- | --- | --- |
| C-H | [CH]1CCc2ccncc21 + hydrogen atom ([H]) | 366.8 |
| C-H | [CH]1CCc2cnccc21 + hydrogen atom ([H]) | 366.9 |
| C-H | [CH]1Cc2ccncc2C1 + hydrogen atom ([H]) | 406.5 |
| C-H | [c]1nccc2c1CCC2 + hydrogen atom ([H]) | 447.2 |
| C-H | [c]1cc2c(cn1)CCC2 + hydrogen atom ([H]) | 448.4 |
| C-H | [c]1cncc2c1CCC2 + hydrogen atom ([H]) | 472.2 |

## c1cc2c(cn1)CCCCCN2

| bond | radicals formed | enthalpy of homolysis (kJ/mol) |
| --- | --- | --- |
| C-H | [CH]1CCCCNc2ccncc21 + hydrogen atom ([H]) | 361.4 |
| C-H | [CH]1CCCCc2cnccc2N1 + hydrogen atom ([H]) | 371.1 |
| N-H | c1cc2c(cn1)CCCCC[N]2 + hydrogen atom ([H]) | 377.3 |
| C-H | [CH]1CCCNc2ccncc2C1 + hydrogen atom ([H]) | 397.6 |
| C-H | [CH]1CCCc2cnccc2NC1 + hydrogen atom ([H]) | 399.6 |
| C-H | [CH]1CCNc2ccncc2CC1 + hydrogen atom ([H]) | 400.1 |
| C-H | [c]1nccc2c1CCCCCN2 + hydrogen atom ([H]) | 443.4 |
| C-H | [c]1cc2c(cn1)CCCCCN2 + hydrogen atom ([H]) | 444.6 |
| C-H | [c]1cncc2c1NCCCCC2 + hydrogen atom ([H]) | 464.3 |